## Heats of reaction (calculated, gas phase, 298.15 K, from a machine-learned potential, ±0.5 kcal/mol)

reaction: type, ΔH (kcal/mol), ΔG (kcal/mol), log10 K
O=C(CBr)OCCO = C=COC(=O)CBr + water (O): reverse of the addition of water to the C=C bond, 9.8, -1.7, 1.3
CC(O)OC(=O)CBr = C=COC(=O)CBr + water (O): reverse of the addition of water to the C=C bond, 20.8, 8.8, -6.5